# Calculated proton affinities (isolated molecules, 298.15 K, from a machine-learned potential, ±2 kJ/mol)

## OCCc1cccc2[nH]ncc12

{"ion_formed": "OCCc1cccc2[nH][nH+]cc12", "atom": "N", "proton_affinity_kj_per_mol": 925}
{"ion_formed": "[OH2+]CCc1cccc2[nH]ncc12", "atom": "O", "proton_affinity_kj_per_mol": 816}

## C=Cc1cc(S)nc([N+](=O)[O-])c1

{"ion_formed": "C=Cc1cc(S)[nH+]c([N+](=O)[O-])c1", "atom": "N", "proton_affinity_kj_per_mol": 889}
{"ion_formed": "C=Cc1cc([SH2+])nc([N+](=O)[O-])c1", "atom": "S", "proton_affinity_kj_per_mol": 749}

## O=NC(CCC(=O)O)c1ccccc1

{"ion_formed": "O=NC(CCC(O)=[OH+])c1ccccc1", "atom": "O", "proton_affinity_kj_per_mol": 838}
{"ion_formed": "O=NC(CCC(=O)[OH2+])c1ccccc1", "atom": "O", "proton_affinity_kj_per_mol": 759}

## OCC1CCCC1Br

{"ion_formed": "[OH2+]CC1CCCC1Br", "atom": "O", "proton_affinity_kj_per_mol": 819}